Electron affinities of radicals (computed, isolated molecules, 298.15 K, from a machine-learned potential, ±0.5 kcal/mol)

radical                                  anion                                     electron affinity (kcal/mol)
C[CH]C(=O)C=CCCO                         C[CH-]C(=O)C=CCCO                         52.9
CCC(=O)C=CCC[O]                          CCC(=O)C=CCC[O-]                          54.7
[CH2]S(=O)C=CC(O)c1ccc([N+](=O)[O-])cc1  [CH2-]S(=O)C=CC(O)c1ccc([N+](=O)[O-])cc1  60.7
[CH2]S(=O)(=O)C(=O)C(=CC=C)C(N)=O        C=CC=C(C(N)=O)C(=O)S([CH2-])(=O)=O        69.6
C#C[N]C(=O)O                             C#C[N-]C(=O)O                             71.2
CS(=O)C=CC([O])c1ccc([N+](=O)[O-])cc1    CS(=O)C=CC([O-])c1ccc([N+](=O)[O-])cc1    75.7
[C]#CNC(=O)O                             [C-]#CNC(=O)O                             77.3
[O]C(=CC(=O)O)CCl                        O=C(O)C=C([O-])CCl                        83.0
[O]C(=O)c1cccc(OCc2ccccc2)c1             O=C([O-])c1cccc(OCc2ccccc2)c1             83.7
C=CC=C(C([NH])=O)C(=O)S(C)(=O)=O         C=CC=C(C([NH-])=O)C(=O)S(C)(=O)=O         85.6
C#CNC([O])=O                             C#CNC(=O)[O-]                             90.0